## Electron affinities of radicals, computed (gas phase, 298.15 K, machine-learned potential, ±0.4 kcal/mol)

radical	anion	electron affinity (kcal/mol)
C=NC[CH]C(=O)O	C=NC[CH-]C(=O)O	45.1
C=NCCC([O])=O	C=NCCC(=O)[O-]	80.6